Conformers, computed (gas phase, atoms numbered as in the SMILES, hydrogens last, machine-learned potential, ±0.1 kcal/mol)

C#CC[C@H](C=C)OC/C=C\F

| conformer | shape | energy above the lowest (kcal/mol) |
| --- | --- | --- |
| 1 | C2-C3-C4-C5 -63°; C3-C4-C5-C6 127°; C3-C4-O7-C8 -165°; C4-O7-C8-C9 76°; O7-C8-C9-C10 -115° | 0.00 |
| 2 | C2-C3-C4-C5 -60°; C3-C4-C5-C6 -109°; C3-C4-O7-C8 -156°; C4-O7-C8-C9 77°; O7-C8-C9-C10 -117° | 0.60 |
| 3 | C2-C3-C4-C5 -64°; C3-C4-C5-C6 120°; C3-C4-O7-C8 -169°; C4-O7-C8-C9 176°; O7-C8-C9-C10 129° | 0.75 |
| 4 | C2-C3-C4-C5 -170°; C3-C4-C5-C6 -109°; C3-C4-O7-C8 -156°; C4-O7-C8-C9 -178°; O7-C8-C9-C10 129° | 1.25 |
| 5 | C2-C3-C4-C5 -173°; C3-C4-C5-C6 122°; C3-C4-O7-C8 -163°; C4-O7-C8-C9 -178°; O7-C8-C9-C10 -131° | 1.36 |

C#CC[C@H](C=C)OC/C=C\NC(C)=O

| conformer | shape | energy above the lowest (kcal/mol) |
| --- | --- | --- |
| 1 | C2-C3-C4-C5 -174°; C3-C4-C5-C6 -108°; C3-C4-O7-C8 -155°; C4-O7-C8-C9 -179°; O7-C8-C9-C10 -34°; hydrogen bond N11-H···O7 2.08 Å | 0.00 |
| 2 | C2-C3-C4-C5 61°; C3-C4-C5-C6 121°; C3-C4-O7-C8 -168°; C4-O7-C8-C9 -180°; O7-C8-C9-C10 12°; hydrogen bond N11-H···O7 2.02 Å | 0.02 |
| 3 | C2-C3-C4-C5 -64°; C3-C4-C5-C6 -115°; C3-C4-O7-C8 -78°; C4-O7-C8-C9 -66°; O7-C8-C9-C10 -33°; hydrogen bond N11-H···O7 2.10 Å | 1.14 |
| 4 | C2-C3-C4-C5 -65°; C3-C4-C5-C6 -130°; C3-C4-O7-C8 -86°; C4-O7-C8-C9 177°; O7-C8-C9-C10 -7°; hydrogen bond N11-H···O7 1.98 Å | 1.87 |
| 5 | C2-C3-C4-C5 -62°; C3-C4-C5-C6 -114°; C3-C4-O7-C8 -74°; C4-O7-C8-C9 -165°; O7-C8-C9-C10 37°; hydrogen bond N11-H···O7 2.06 Å | 2.09 |

C#CC[C@H](C=C)OC/C=C/[Si](C)(C)C

| conformer | shape | energy above the lowest (kcal/mol) |
| --- | --- | --- |
| 1 | C2-C3-C4-C5 -64°; C3-C4-C5-C6 121°; C3-C4-O7-C8 -172°; C4-O7-C8-C9 66°; O7-C8-C9-C10 -125° | 0.00 |
| 2 | C2-C3-C4-C5 -170°; C3-C4-C5-C6 -112°; C3-C4-O7-C8 -149°; C4-O7-C8-C9 70°; O7-C8-C9-C10 -129° | 0.49 |
| 3 | C2-C3-C4-C5 -61°; C3-C4-C5-C6 -111°; C3-C4-O7-C8 -154°; C4-O7-C8-C9 75°; O7-C8-C9-C10 -125° | 0.56 |
| 4 | C2-C3-C4-C5 -66°; C3-C4-C5-C6 -124°; C3-C4-O7-C8 -88°; C4-O7-C8-C9 -79°; O7-C8-C9-C10 -4° | 0.79 |
| 5 | C2-C3-C4-C5 -60°; C3-C4-C5-C6 -117°; C3-C4-O7-C8 -128°; C4-O7-C8-C9 -65°; O7-C8-C9-C10 120° | 1.43 |

C#CC[C@H](C=C)OC/C=C\c1ccc(Cl)cc1

| conformer | shape | energy above the lowest (kcal/mol) |
| --- | --- | --- |
| 1 | C2-C3-C4-C5 -170°; C3-C4-C5-C6 -110°; C3-C4-O7-C8 -154°; C4-O7-C8-C9 72°; O7-C8-C9-C10 -141° | 0.00 |
| 2 | C2-C3-C4-C5 60°; C3-C4-C5-C6 -125°; C3-C4-O7-C8 -75°; C4-O7-C8-C9 -169°; O7-C8-C9-C10 -97° | 0.06 |
| 3 | C2-C3-C4-C5 -61°; C3-C4-C5-C6 -108°; C3-C4-O7-C8 -158°; C4-O7-C8-C9 75°; O7-C8-C9-C10 -115° | 0.08 |
| 4 | C2-C3-C4-C5 -66°; C3-C4-C5-C6 -125°; C3-C4-O7-C8 -82°; C4-O7-C8-C9 -176°; O7-C8-C9-C10 -146° | 0.82 |
| 5 | C2-C3-C4-C5 -59°; C3-C4-C5-C6 -101°; C3-C4-O7-C8 -155°; C4-O7-C8-C9 180°; O7-C8-C9-C10 131° | 0.99 |

C#CC[C@H](C=C)OC/C=C\c1ccncc1

| conformer | shape | energy above the lowest (kcal/mol) |
| --- | --- | --- |
| 1 | C2-C3-C4-C5 -64°; C3-C4-C5-C6 125°; C3-C4-O7-C8 -166°; C4-O7-C8-C9 78°; O7-C8-C9-C10 -116° | 0.00 |
| 2 | C2-C3-C4-C5 57°; C3-C4-C5-C6 122°; C3-C4-O7-C8 -166°; C4-O7-C8-C9 78°; O7-C8-C9-C10 -117° | 0.71 |
| 3 | C2-C3-C4-C5 -66°; C3-C4-C5-C6 118°; C3-C4-O7-C8 -170°; C4-O7-C8-C9 -180°; O7-C8-C9-C10 -96° | 0.73 |
| 4 | C2-C3-C4-C5 -66°; C3-C4-C5-C6 118°; C3-C4-O7-C8 -171°; C4-O7-C8-C9 175°; O7-C8-C9-C10 148° | 0.87 |

C#CC/C=C/CO[C@H](C#C)C=C

| conformer | shape | energy above the lowest (kcal/mol) |
| --- | --- | --- |
| 1 | C2-C3-C4-C5 0°; C4-C5-C6-O7 -9°; C5-C6-O7-C8 -81°; C6-O7-C8-C9 -72°; O7-C8-C11-C12 -121° | 0.00 |
| 2 | C2-C3-C4-C5 0°; C4-C5-C6-O7 -123°; C5-C6-O7-C8 -172°; C6-O7-C8-C9 -66°; O7-C8-C11-C12 -1° | 0.18 |
| 3 | C2-C3-C4-C5 -121°; C4-C5-C6-O7 -10°; C5-C6-O7-C8 -78°; C6-O7-C8-C9 -74°; O7-C8-C11-C12 -118° | 0.27 |
| 4 | C2-C3-C4-C5 -121°; C4-C5-C6-O7 125°; C5-C6-O7-C8 175°; C6-O7-C8-C9 61°; O7-C8-C11-C12 129° | 0.55 |
| 5 | C2-C3-C4-C5 128°; C4-C5-C6-O7 125°; C5-C6-O7-C8 175°; C6-O7-C8-C9 61°; O7-C8-C11-C12 130° | 0.71 |